Reaction enthalpies from bond strengths, calculated (isolated molecules, 298.15 K, bond dissociation enthalpies in kcal/mol, from a machine-learned potential, ±0.8 kcal/mol):

C=Cc1[nH]nc2c(C)c(C)c(NC(=O)c3ccccc3)cc12 + ammonia, N → C=Cc1[nH]nc2c(C)c(C)c(N)cc12 + carbamoylbenzene, NC(=O)c1ccccc1
Broken: C-N in C=Cc1[nH]nc2c(C)c(C)c(NC(=O)c3ccccc3)cc12 108.4, N-H in ammonia, N 107.2
Formed: C-N in C=Cc1[nH]nc2c(C)c(C)c(N)cc12 103.0, N-H in carbamoylbenzene, NC(=O)c1ccccc1 110.4
ΔH = 215.6 - 213.4 = 2.2 kcal/mol